Bond dissociation enthalpy by substituent, calculated (gas phase, 298.15 K, machine-learned potential, ±0.4 kcal/mol)

substituent,molecule,product,bond dissociation enthalpy (kcal/mol)
aminomethyl,NCCCCN,[CH2]N + [CH2]CCN,81.5
isopropenyl,C=C(C)CCCN,[CH2]CC(=C)C + [CH2]N,82.2
methoxy,COCCCN,[CH2]COC + [CH2]N,83.0
phenyl,NCCCc1ccccc1,[CH2]N + [CH2]Cc1ccccc1,83.0
carboxy,NCCCC(=O)O,[CH2]N + [CH2]CC(=O)O,83.0
propynyl,CC#CCCCN,[CH2]CC#CC + [CH2]N,83.1
methoxycarbonyl,COC(=O)CCCN,[CH2]CC(=O)OC + [CH2]N,83.2
4-cyanophenyl,N#Cc1ccc(CCCN)cc1,[CH2]Cc1ccc(C#N)cc1 + [CH2]N,83.5